# Conformers of Cc1c(O[C@@H](C=O)C(=O)OP(C)C)ccnc1C(F)(F)F, computed (gas phase, atoms numbered as in the SMILES, hydrogens last, ±0.1 kcal/mol)

conformer: shape, relative energy (kcal/mol)
- 1: C2-C3-O4-C5 175°; C3-O4-C5-C6 173°; O4-C5-C6-O7 -5°; O4-C5-C8-O9 165°; C5-C8-O10-P11 -177°, 0.00
- 2: C2-C3-O4-C5 171°; C3-O4-C5-C6 179°; O4-C5-C6-O7 172°; O4-C5-C8-O9 144°; C5-C8-O10-P11 -177°, 0.33
- 3: C2-C3-O4-C5 -180°; C3-O4-C5-C6 167°; O4-C5-C6-O7 -1°; O4-C5-C8-O9 -6°; C5-C8-O10-P11 -173°, 1.25
- 4: C2-C3-O4-C5 179°; C3-O4-C5-C6 73°; O4-C5-C6-O7 -150°; O4-C5-C8-O9 -14°; C5-C8-O10-P11 168°, 1.50
- 5: C2-C3-O4-C5 175°; C3-O4-C5-C6 173°; O4-C5-C6-O7 153°; O4-C5-C8-O9 -26°; C5-C8-O10-P11 167°, 1.76